Reaction enthalpies from bond strengths (computed, isolated molecules, 298.15 K, bond dissociation enthalpies in kJ/mol, machine-learned potential, ±2 kJ/mol)

CN(C)CC(=O)CS(C)(=O)=O + CCl → CS(C)(=O)=O + CN(C)CC(=O)CCl
Broken: S-C in CN(C)CC(=O)CS(C)(=O)=O 274.3, C-Cl in CCl 349.7
Formed: S-C in CS(C)(=O)=O 302.3, C-Cl in CN(C)CC(=O)CCl 315.6
ΔH = 624.0 - 617.9 = 6.1 kJ/mol

COC(=O)CC(=O)CC(F)F + F → CF + O=C(O)CC(=O)CC(F)F
Broken: C-O in COC(=O)CC(=O)CC(F)F 376.6, F-H in F 570.3
Formed: C-F in CF 461.5, O-H in O=C(O)CC(=O)CC(F)F 466.4
ΔH = 946.9 - 927.9 = 19.0 kJ/mol

COC(=O)CC(=O)CC(N)=O + [H][H] → COC(=O)CC=O + CC(N)=O
Broken: C-C in COC(=O)CC(=O)CC(N)=O 343.5, H-H in [H][H] 435.4
Formed: C-H in COC(=O)CC=O 376.0, C-H in CC(N)=O 412.2
ΔH = 778.9 - 788.2 = -9.3 kJ/mol